**Reaction enthalpies from bond strengths (calculated, gas phase, 298.15 K, bond dissociation enthalpies in kJ/mol, ±3 kJ/mol)**

CC(C)CCc1cccc([N+](=O)[O-])c1 + Cl → CC(Cl)CCc1cccc([N+](=O)[O-])c1 + C: ΔH 0.6 kJ/mol
  broken: C-C in CC(C)CCc1cccc([N+](=O)[O-])c1 369.7, Cl-H in Cl 431.1
  formed: C-Cl in CC(Cl)CCc1cccc([N+](=O)[O-])c1 362.2, C-H in C 438.0

CC(C)c1cccc(CCC2CC2)c1 + F → FCC1CC1 + Cc1cccc(C(C)C)c1: ΔH 48.3 kJ/mol
  broken: C-C in CC(C)c1cccc(CCC2CC2)c1 313.6, F-H in F 570.3
  formed: C-F in FCC1CC1 461.6, C-H in Cc1cccc(C(C)C)c1 374.0

CC(C)c1cccc(CCN(C)C)c1 + C → CN(C)C + CCc1cccc(C(C)C)c1: ΔH 15.8 kJ/mol
  broken: N-C in CC(C)c1cccc(CCN(C)C)c1 333.5, C-H in C 438.0
  formed: N-C in CN(C)C 329.9, C-H in CCc1cccc(C(C)C)c1 425.8

CC(C)c1cccc(CCS(C)(=O)=O)c1 + CCl → Cc1cccc(C(C)C)c1 + CS(=O)(=O)CCCl: ΔH 8.3 kJ/mol
  broken: C-C in CC(C)c1cccc(CCS(C)(=O)=O)c1 433.3, C-Cl in CCl 349.7
  formed: C-C in Cc1cccc(C(C)C)c1 430.2, C-Cl in CS(=O)(=O)CCCl 344.5

CC(C)c1cccc(CC[N+](=O)[O-])c1 + ClCl → CC(C)Cl + O=[N+]([O-])CCc1cccc(Cl)c1: ΔH -95.9 kJ/mol
  broken: C-C in CC(C)c1cccc(CC[N+](=O)[O-])c1 424.2, Cl-Cl in ClCl 242.0
  formed: C-Cl in CC(C)Cl 356.8, C-Cl in O=[N+]([O-])CCc1cccc(Cl)c1 405.3